**Reaction enthalpies from bond strengths (computed, gas phase, 298.15 K, bond dissociation enthalpies in kJ/mol, machine-learned potential, ±1.9 kJ/mol)**

[C-]#[N+]CC(=C)C + hydrogen fluoride (F) → [C-]#[N+]CF + propene (C=CC): ΔH 74.1 kJ/mol
  broken: C-C in [C-]#[N+]CC(=C)C 390.0, F-H in hydrogen fluoride (F) 570.3
  formed: C-F in [C-]#[N+]CF 435.8, C-H in propene (C=CC) 450.4

[C-]#[N+]CC(=O)OC + hydrogen peroxide (OO) → methyl hydroperoxide (COO) + [C-]#[N+]CC(=O)O: ΔH -10.4 kJ/mol
  broken: O-C in [C-]#[N+]CC(=O)OC 422.0, O-O in hydrogen peroxide (OO) 209.5
  formed: O-O in methyl hydroperoxide (COO) 184.3, C-O in [C-]#[N+]CC(=O)O 457.6

[C-]#[N+]CC(C)C + hydrogen chloride (Cl) → chloromethane (CCl) + [C-]#[N+]CCC: ΔH 39.2 kJ/mol
  broken: C-C in [C-]#[N+]CC(C)C 377.8, Cl-H in hydrogen chloride (Cl) 431.1
  formed: C-Cl in chloromethane (CCl) 349.7, C-H in [C-]#[N+]CCC 420.0

[C-]#[N+]CC(F)(F)F + chloromethane (CCl) → methane (C) + [C-]#[N+]C(Cl)C(F)(F)F: ΔH 13.6 kJ/mol
  broken: H-C in [C-]#[N+]CC(F)(F)F 405.3, C-Cl in chloromethane (CCl) 349.7
  formed: H-C in methane (C) 438.0, C-Cl in [C-]#[N+]C(Cl)C(F)(F)F 303.4